**Vibrations of CC(=O)C[C@@H]1O[C@@H]1CC#N, C7H9NO2 (calculated, isolated molecules, harmonic)**

Frequencies (harmonic, cm-1): 70, 72, 93, 128, 151, 160, 252, 332, 342, 365, 414, 449, 494, 600, 711, 758, 794, 850, 878, 905, 929, 979, 1034, 1052, 1087, 1134, 1168, 1199, 1242, 1268, 1314, 1364, 1372, 1401, 1416, 1461, 1465, 1477, 1487, 1514, 1770, 2301, 3043, 3054, 3061, 3110, 3110, 3118, 3124, 3143, 3165
Zero-point energy: 94.6 kcal/mol
Entropy at 298.15 K (vibrations below 60 cm^-1 counted as 60): 419.7 J/(mol K)
Rotational constants (GHz): 1.829, 1.214, 0.973